Proton affinities of CC(=N)O (calculated, isolated molecules, 298.15 K, machine-learned potential, ±1.6 kJ/mol):

ion formed	atom	proton affinity (kJ/mol)
CC(=[NH2+])O	N	913.9